Enthalpies of isomers (calculated, gas phase, 298.15 K):

C7H11N3O3 (±0.6 kcal/mol):

{"isomer": "CC(=O)N[C@H]1C(=O)NC(=O)[C@@H]1CN", "delta_h_relative_to_the_lowest_isomer_listed_kcal_per_mol": 0.0}
{"isomer": "CC(=O)O[C@H](N)C(=O)NCCC#N", "delta_h_relative_to_the_lowest_isomer_listed_kcal_per_mol": 18.4}
{"isomer": "N#CC[C@H](N)C(=O)NCCC(=O)O", "delta_h_relative_to_the_lowest_isomer_listed_kcal_per_mol": 12.0}
{"isomer": "CC(=O)OCNC(=O)[C@H](N)CC#N", "delta_h_relative_to_the_lowest_isomer_listed_kcal_per_mol": 19.1}

C9H8N2O4S (±0.7 kcal/mol):

{"isomer": "N#Cc1cccc(S(=O)(=O)NCC(=O)O)c1", "delta_h_relative_to_the_lowest_isomer_listed_kcal_per_mol": 0.0}
{"isomer": "O=C(Cc1ccc([N+](=O)[O-])cc1)O/N=C\\S", "delta_h_relative_to_the_lowest_isomer_listed_kcal_per_mol": 92.7}
{"isomer": "O=C(CS)O/N=C/c1ccc([N+](=O)[O-])cc1", "delta_h_relative_to_the_lowest_isomer_listed_kcal_per_mol": 94.8}
{"isomer": "C#Cc1cccc(S(=O)(=O)NC[N+](=O)[O-])c1", "delta_h_relative_to_the_lowest_isomer_listed_kcal_per_mol": 106.1}
{"isomer": "C#CCNS(=O)(=O)c1cccc([N+](=O)[O-])c1", "delta_h_relative_to_the_lowest_isomer_listed_kcal_per_mol": 112.4}

C12H17N7O (±0.3 kcal/mol):

{"isomer": "NC/C(=C/c1cnc(NOCNN)[nH]1)c1cccnc1", "delta_h_relative_to_the_lowest_isomer_listed_kcal_per_mol": 1.7}
{"isomer": "NC/C(=C\\c1cnc(NOCNN)[nH]1)c1cccnc1", "delta_h_relative_to_the_lowest_isomer_listed_kcal_per_mol": 0.0}

C5H9FN2OS (±0.2 kcal/mol):

{"isomer": "C[S@](=O)C[C@@](N)(C#N)CF", "delta_h_relative_to_the_lowest_isomer_listed_kcal_per_mol": 0.0}
{"isomer": "C[S@](=O)C[C@](N)(C#N)CF", "delta_h_relative_to_the_lowest_isomer_listed_kcal_per_mol": 1.1}